Enthalpies of isomers, calculated (gas phase, 298.15 K, machine-learned potential, ±0.014 eV):

**C6H12N2O3**

isomer	ΔH relative to the lowest isomer listed (eV)
CO[C@@H]1CC[C@]1(/C=N\O)NO	0.061
CO[C@@H]1CC[C@@]1(/C=N\O)NO	0.014
CO[C@@H]1CC[C@@]1(/C=N/O)NO	0.003
CO[C@@H]1CC[C@]1(/C=N/O)NO	0.000

**C17H21N3O**

isomer	ΔH relative to the lowest isomer listed (eV)
CN(c1ccc2ccncc2c1)[C@@H]1CCC[C@H]2OCN[C@H]12	0.228
CN(c1ccc2ccncc2c1)[C@@H]1CCC[C@@H]2OCN[C@@H]21	0.102
CN(c1ccc2ccncc2c1)[C@@H]1CCC[C@@H]2OCN[C@H]21	0.079
CN(c1ccc2ccncc2c1)[C@@H]1CCC[C@H]2OCN[C@@H]12	0.000

**C7H16O2**

isomer	ΔH relative to the lowest isomer listed (eV)
COOCCC(C)(C)C	2.806
COCCCCCOC	1.104
COCCCCCCO	0.709
CCC(CC)(OC)OC	0.542
COC(C)(OC)C(C)C	0.510
COC[C@@H](O)CC(C)C	0.417
OCCCCCCCO	0.264
CC(C)C[C@@H](O)CCO	0.000

**C19H25N3O**

isomer	ΔH relative to the lowest isomer listed (eV)
CCc1cccc2c(/C=N/O)c(CN[C@@H]3CCCCN3)ccc12	0.224
CCc1cccc2c(/C=N\O)c(CN[C@@H]3CCCCN3)ccc12	0.000